# Calculated bond strengths (gas phase, 298.15 K, some bonds left out, from a machine-learned potential, ±2 kJ/mol)

## COC(=O)C(N)C(=O)OCCO

| bond | radicals formed | bond dissociation enthalpy (kJ/mol) |
| --- | --- | --- |
| C-O | [CH3] + NC(C([O])=O)C(=O)OCCO | 368.3 |
| C-O | C[O] + NC([C]=O)C(=O)OCCO | 416.4 |
| C-C | CO[C]=O + N[CH]C(=O)OCCO | 297.0 |
| C-N | COC(=O)[CH]C(=O)OCCO + [NH2] | 334.4 |
| C-C | COC(=O)[CH]N + O=[C]OCCO | 298.0 |
| C-O | COC(=O)C(N)[C]=O + [O]CCO | 413.9 |
| C-C | [CH2]OC(=O)C(N)C(=O)OC + [CH2]O | 366.1 |
| C-O | [CH2]COC(=O)C(N)C(=O)OC + [OH] | 398.5 |
| C-H | [CH2]OC(=O)C(N)C(=O)OCCO + [H] | 421.3 |
| C-H | COC(=O)[C](N)C(=O)OCCO + [H] | 308.3 |
| N-H | COC(=O)C([NH])C(=O)OCCO + [H] | 429.5 |
| C-H | COC(=O)C(N)C(=O)O[CH]CO + [H] | 417.4 |
| C-H | COC(=O)C(N)C(=O)OC[CH]O + [H] | 381.4 |
| O-H | COC(=O)C(N)C(=O)OCC[O] + [H] | 446.1 |

## COC(=O)C(N)C(=O)OCCc1ccccc1

| bond | radicals formed | bond dissociation enthalpy (kJ/mol) |
| --- | --- | --- |
| C-O | C[O] + NC([C]=O)C(=O)OCCc1ccccc1 | 421.3 |
| C-C | CO[C]=O + N[CH]C(=O)OCCc1ccccc1 | 303.4 |
| C-N | COC(=O)[CH]C(=O)OCCc1ccccc1 + [NH2] | 346.5 |
| C-C | COC(=O)[CH]N + O=[C]OCCc1ccccc1 | 303.4 |
| C-O | COC(=O)C(N)[C]=O + [O]CCc1ccccc1 | 421.8 |
| C-C | [CH2]OC(=O)C(N)C(=O)OC + [CH2]c1ccccc1 | 333.3 |
| C-C | [CH2]COC(=O)C(N)C(=O)OC + [c]1ccccc1 | 439.7 |
| C-H | [CH2]OC(=O)C(N)C(=O)OCCc1ccccc1 + [H] | 421.9 |
| C-H | COC(=O)[C](N)C(=O)OCCc1ccccc1 + [H] | 320.0 |
| N-H | COC(=O)C([NH])C(=O)OCCc1ccccc1 + [H] | 433.0 |
| C-H | COC(=O)C(N)C(=O)O[CH]Cc1ccccc1 + [H] | 412.8 |
| C-H | COC(=O)C(N)C(=O)OC[CH]c1ccccc1 + [H] | 379.3 |
| C-H | COC(=O)C(N)C(=O)OCCc1[c]cccc1 + [H] | 472.8 |
| C-H | COC(=O)C(N)C(=O)OCCc1c[c]ccc1 + [H] | 471.2 |
| C-H | COC(=O)C(N)C(=O)OCCc1cc[c]cc1 + [H] | 472.2 |

## COC(=O)C(N)C(=O)OCCl

| bond | radicals formed | bond dissociation enthalpy (kJ/mol) |
| --- | --- | --- |
| C-O | C[O] + NC([C]=O)C(=O)OCCl | 424.4 |
| C-C | CO[C]=O + N[CH]C(=O)OCCl | 299.6 |
| C-N | COC(=O)[CH]C(=O)OCCl + [NH2] | 344.0 |
| C-C | COC(=O)[CH]N + O=[C]OCCl | 301.2 |
| C-O | COC(=O)C(N)[C]=O + [O]CCl | 399.5 |
| C-Cl | [CH2]OC(=O)C(N)C(=O)OC + [Cl] | 345.8 |
| C-H | [CH2]OC(=O)C(N)C(=O)OCCl + [H] | 419.1 |
| C-H | COC(=O)[C](N)C(=O)OCCl + [H] | 308.8 |
| N-H | COC(=O)C([NH])C(=O)OCCl + [H] | 431.7 |
| C-H | COC(=O)C(N)C(=O)O[CH]Cl + [H] | 413.8 |

## COC(=O)C(N)C(=O)OCF

| bond | radicals formed | bond dissociation enthalpy (kJ/mol) |
| --- | --- | --- |
| C-O | [CH3] + NC(C([O])=O)C(=O)OCF | 378.0 |
| C-O | C[O] + NC([C]=O)C(=O)OCF | 423.6 |
| C-C | CO[C]=O + N[CH]C(=O)OCF | 292.5 |
| C-N | COC(=O)[CH]C(=O)OCF + [NH2] | 343.6 |
| C-C | COC(=O)[CH]N + O=[C]OCF | 297.5 |
| C-O | COC(=O)C(N)[C]=O + [O]CF | 391.0 |
| C-F | [CH2]OC(=O)C(N)C(=O)OC + [F] | 481.2 |
| C-H | [CH2]OC(=O)C(N)C(=O)OCF + [H] | 422.2 |
| C-H | COC(=O)[C](N)C(=O)OCF + [H] | 314.5 |
| N-H | COC(=O)C([NH])C(=O)OCF + [H] | 431.0 |
| C-H | COC(=O)C(N)C(=O)O[CH]F + [H] | 426.9 |

## COC(=O)C(N)C(=O)OCNC(C)=O

| bond | radicals formed | bond dissociation enthalpy (kJ/mol) |
| --- | --- | --- |
| C-O | C[O] + CC(=O)NCOC(=O)C(N)[C]=O | 419.1 |
| C-C | CO[C]=O + CC(=O)NCOC(=O)[CH]N | 296.9 |
| C-N | COC(=O)[CH]C(=O)OCNC(C)=O + [NH2] | 345.9 |
| C-C | COC(=O)[CH]N + CC(=O)NCO[C]=O | 302.2 |
| C-O | COC(=O)C(N)[C]=O + CC(=O)NC[O] | 420.7 |
| C-N | [CH2]OC(=O)C(N)C(=O)OC + CC([NH])=O | 417.5 |
| C-N | COC(=O)C(N)C(=O)OC[NH] + C[C]=O | 414.4 |
| C-C | COC(=O)C(N)C(=O)OCN[C]=O + [CH3] | 373.7 |
| C-H | [CH2]OC(=O)C(N)C(=O)OCNC(C)=O + [H] | 417.8 |
| C-H | COC(=O)[C](N)C(=O)OCNC(C)=O + [H] | 313.4 |
| N-H | COC(=O)C([NH])C(=O)OCNC(C)=O + [H] | 435.5 |
| C-H | COC(=O)C(N)C(=O)O[CH]NC(C)=O + [H] | 419.8 |
| N-H | COC(=O)C(N)C(=O)OC[N]C(C)=O + [H] | 461.6 |
| C-H | [CH2]C(=O)NCOC(=O)C(N)C(=O)OC + [H] | 411.2 |

## COC(=O)C(N)C(=O)OCS

| bond | radicals formed | bond dissociation enthalpy (kJ/mol) |
| --- | --- | --- |
| C-O | C[O] + NC([C]=O)C(=O)OCS | 424.1 |
| C-C | CO[C]=O + N[CH]C(=O)OCS | 296.0 |
| C-N | COC(=O)[CH]C(=O)OCS + [NH2] | 353.2 |
| C-C | COC(=O)[CH]N + O=[C]OCS | 301.6 |
| C-O | COC(=O)C(N)[C]=O + [O]CS | 412.7 |
| C-S | [CH2]OC(=O)C(N)C(=O)OC + [SH] | 313.7 |
| C-H | [CH2]OC(=O)C(N)C(=O)OCS + [H] | 418.6 |
| C-H | COC(=O)[C](N)C(=O)OCS + [H] | 309.8 |
| N-H | COC(=O)C([NH])C(=O)OCS + [H] | 430.6 |
| C-H | COC(=O)C(N)C(=O)O[CH]S + [H] | 407.0 |
| S-H | COC(=O)C(N)C(=O)OC[S] + [H] | 367.8 |

## COC(=O)C(N)C(=O)OCS(C)(=O)=O

| bond | radicals formed | bond dissociation enthalpy (kJ/mol) |
| --- | --- | --- |
| C-O | C[O] + CS(=O)(=O)COC(=O)C(N)[C]=O | 428.3 |
| C-C | CO[C]=O + CS(=O)(=O)COC(=O)[CH]N | 298.6 |
| C-N | COC(=O)[CH]C(=O)OCS(C)(=O)=O + [NH2] | 344.8 |
| C-C | COC(=O)[CH]N + CS(=O)(=O)CO[C]=O | 310.8 |
| C-O | COC(=O)C(N)[C]=O + CS(=O)(=O)C[O] | 420.1 |
| C-S | [CH2]OC(=O)C(N)C(=O)OC + C[S](=O)=O | 288.2 |
| C-S | COC(=O)C(N)C(=O)OC[S](=O)=O + [CH3] | 310.9 |
| C-H | [CH2]OC(=O)C(N)C(=O)OCS(C)(=O)=O + [H] | 422.9 |
| C-H | COC(=O)[C](N)C(=O)OCS(C)(=O)=O + [H] | 314.4 |
| N-H | COC(=O)C([NH])C(=O)OCS(C)(=O)=O + [H] | 429.1 |
| C-H | COC(=O)C(N)C(=O)O[CH]S(C)(=O)=O + [H] | 427.7 |
| C-H | [CH2]S(=O)(=O)COC(=O)C(N)C(=O)OC + [H] | 438.6 |

## COC(=O)C(N)C(=O)OC[N+](=O)[O-]

| bond | radicals formed | bond dissociation enthalpy (kJ/mol) |
| --- | --- | --- |
| C-O | [CH3] + NC(C([O])=O)C(=O)OC[N+](=O)[O-] | 379.2 |
| C-O | C[O] + NC([C]=O)C(=O)OC[N+](=O)[O-] | 420.8 |
| C-C | CO[C]=O + N[CH]C(=O)OC[N+](=O)[O-] | 290.1 |
| C-N | COC(=O)[CH]C(=O)OC[N+](=O)[O-] + [NH2] | 343.7 |
| C-C | COC(=O)[CH]N + O=[C]OC[N+](=O)[O-] | 311.2 |
| C-O | COC(=O)C(N)[C]=O + [O]C[N+](=O)[O-] | 408.8 |
| C-H | [CH2]OC(=O)C(N)C(=O)OC[N+](=O)[O-] + [H] | 419.2 |
| C-H | COC(=O)[C](N)C(=O)OC[N+](=O)[O-] + [H] | 311.7 |
| N-H | COC(=O)C([NH])C(=O)OC[N+](=O)[O-] + [H] | 429.9 |
| C-H | COC(=O)C(N)C(=O)O[CH][N+](=O)[O-] + [H] | 418.8 |
| C-N | [CH2]OC(=O)C(N)C(=O)OC + O=[N+][O-] | 245.5 |